# Bond lengths and angles (calculated, gas phase, atoms numbered as in the SMILES, hydrogens last)

## CN(C)C[C@H](S)C(=O)NCc1ccccc1

bond,length (Å)
C1-N2,1.456
N2-C3,1.453
N2-C4,1.454
C4-C5,1.535
C5-S6,1.816
C5-C7,1.532
C7=O8,1.223
C7-N9,1.346
N9-C10,1.453
C10-C11,1.508
C11:C12,1.397
C12:C13,1.390
C13:C14,1.392
C14:C15,1.390
C15:C16,1.392
C16:C11,1.393

angle,value (degrees)
C1-N2-C3,110.2
C1-N2-C4,112.4
C3-N2-C4,110.1
N2-C4-C5,113.9
C4-C5-S6,110.9
C4-C5-C7,111.7
S6-C5-C7,116.7
C5-C7-O8,119.0
C5-C7-N9,117.5
O8-C7-N9,123.5
C7-N9-C10,121.3
N9-C10-C11,112.5
C10-C11-C12,120.1
C10-C11-C16,120.7

## NS(=O)(=O)c1ccc2nnccc2c1C(=O)[C@H]1CCCCN1

bond,length (Å)
N1-S2,1.624
S2=O3,1.423
S2=O4,1.431
S2-C5,1.775
C5:C6,1.416
C6:C7,1.366
C7:C8,1.415
C8:N9,1.366
N9:N10,1.298
N10:C11,1.360
C11:C12,1.369
C12:C13,1.406
C13:C14,1.422
C14-C15,1.512
C15=O16,1.214
C15-C17,1.516
C17-C18,1.526
C18-C19,1.526
C19-C20,1.526
C20-C21,1.525
C21-N22,1.463
C14:C5,1.375
N22-C17,1.455
C13:C8,1.412

angle,value (degrees)
N1-S2-O3,107.0
N1-S2-O4,106.5
N1-S2-C5,107.1
O3-S2-O4,121.8
O3-S2-C5,107.7
O4-S2-C5,105.8
S2-C5-C6,118.2
S2-C5-C14,119.5
C6-C5-C14,122.2
C5-C6-C7,119.8
C6-C7-C8,119.7
C7-C8-N9,116.6
C7-C8-C13,120.4
N9-C8-C13,122.9